## Conformers (computed, gas phase, atoms numbered as in the SMILES, hydrogens last, ±0.4 kJ/mol)

### C=CC[C@@H]1C[C@@H]1/C=C/OC

conformer: shape | energy above the lowest (kJ/mol)
1: C1-C2-C3-C4 121°; C2-C3-C4-C5 150°; C5-C6-C7-C8 149°; C7-C8-O9-C10 -1° | 0.0
2: C1-C2-C3-C4 120°; C2-C3-C4-C5 154°; C5-C6-C7-C8 27°; C7-C8-O9-C10 0° | 0.3
3: C1-C2-C3-C4 -124°; C2-C3-C4-C5 156°; C5-C6-C7-C8 30°; C7-C8-O9-C10 -1° | 0.4
4: C1-C2-C3-C4 3°; C2-C3-C4-C5 -82°; C5-C6-C7-C8 30°; C7-C8-O9-C10 0° | 1.7
5: C1-C2-C3-C4 119°; C2-C3-C4-C5 -81°; C5-C6-C7-C8 29°; C7-C8-O9-C10 0° | 2.4

### C=CC[C@@H]1C[C@@H]1/C=C\OC

1: C1-C2-C3-C4 -8°; C2-C3-C4-C5 154°; C5-C6-C7-C8 179°; C7-C8-O9-C10 158° | 0.0
2: C1-C2-C3-C4 118°; C2-C3-C4-C5 153°; C5-C6-C7-C8 -2°; C7-C8-O9-C10 171° | 3.4
3: C1-C2-C3-C4 -4°; C2-C3-C4-C5 155°; C5-C6-C7-C8 49°; C7-C8-O9-C10 -175° | 4.1
4: C1-C2-C3-C4 -6°; C2-C3-C4-C5 156°; C5-C6-C7-C8 38°; C7-C8-O9-C10 -171° | 4.4
5: C1-C2-C3-C4 4°; C2-C3-C4-C5 -85°; C5-C6-C7-C8 -145°; C7-C8-O9-C10 166° | 5.6

### C=CC[C@@H]1C[C@H]1/C=C/OC

1: C1-C2-C3-C4 -6°; C2-C3-C4-C5 151°; C5-C6-C7-C8 -149°; C7-C8-O9-C10 0° | 0.0
2: C1-C2-C3-C4 120°; C2-C3-C4-C5 153°; C5-C6-C7-C8 104°; C7-C8-O9-C10 0° | 3.2
3: C1-C2-C3-C4 3°; C2-C3-C4-C5 -82°; C5-C6-C7-C8 101°; C7-C8-O9-C10 -1° | 4.8
4: C1-C2-C3-C4 -117°; C2-C3-C4-C5 154°; C5-C6-C7-C8 104°; C7-C8-O9-C10 -1° | 4.8
5: C1-C2-C3-C4 119°; C2-C3-C4-C5 -82°; C5-C6-C7-C8 104°; C7-C8-O9-C10 -1° | 5.6

### C=CC[C@@H]1C[C@H]1/C=C\OC

1: C1-C2-C3-C4 -6°; C2-C3-C4-C5 151°; C5-C6-C7-C8 -150°; C7-C8-O9-C10 -162° | 0.0
2: C1-C2-C3-C4 121°; C2-C3-C4-C5 152°; C5-C6-C7-C8 -150°; C7-C8-O9-C10 177° | 0.9
3: C1-C2-C3-C4 118°; C2-C3-C4-C5 -84°; C5-C6-C7-C8 -149°; C7-C8-O9-C10 168° | 2.7
4: C1-C2-C3-C4 121°; C2-C3-C4-C5 153°; C5-C6-C7-C8 38°; C7-C8-O9-C10 164° | 7.4

### C=CC[C@@H]1C[C@@H]1/C=C\OC(C)=O

1: C1-C2-C3-C4 118°; C2-C3-C4-C5 151°; C5-C6-C7-C8 153°; C7-C8-O9-C10 -179°; C8-O9-C10-C11 180° | 0.0
2: C1-C2-C3-C4 -121°; C2-C3-C4-C5 160°; C5-C6-C7-C8 -160°; C7-C8-O9-C10 157°; C8-O9-C10-C11 -178° | 3.6
3: C1-C2-C3-C4 -118°; C2-C3-C4-C5 -85°; C5-C6-C7-C8 -147°; C7-C8-O9-C10 177°; C8-O9-C10-C11 -180° | 6.5
4: C1-C2-C3-C4 4°; C2-C3-C4-C5 -85°; C5-C6-C7-C8 -149°; C7-C8-O9-C10 175°; C8-O9-C10-C11 -180° | 6.9

### C=CC[C@@H]1C[C@H]1/C=C\OC(C)=O

1: C1-C2-C3-C4 -7°; C2-C3-C4-C5 152°; C5-C6-C7-C8 -151°; C7-C8-O9-C10 178°; C8-O9-C10-C11 178° | 0.0
2: C1-C2-C3-C4 121°; C2-C3-C4-C5 155°; C5-C6-C7-C8 124°; C7-C8-O9-C10 -175°; C8-O9-C10-C11 -178° | 5.5
3: C1-C2-C3-C4 -120°; C2-C3-C4-C5 -83°; C5-C6-C7-C8 119°; C7-C8-O9-C10 -178°; C8-O9-C10-C11 180° | 9.0
4: C1-C2-C3-C4 3°; C2-C3-C4-C5 -83°; C5-C6-C7-C8 35°; C7-C8-O9-C10 179°; C8-O9-C10-C11 180° | 9.2